**Calculated proton affinities (gas phase, 298.15 K, machine-learned potential, ±2 kJ/mol)**

**CCOc1cnco1**

ion formed: atom, proton affinity (kJ/mol)
- CCOc1c[nH+]co1: N, 904
- CC[OH+]c1cnco1: O, 734

**C=CN1CCC(SC)CC1**

- C=C[NH+]1CCC(SC)CC1: N, 940
- C=CN1CCC([SH+]C)CC1: S, 852

**CCc1ccc(SC)nn1**

- CCc1ccc(SC)n[nH+]1: N, 956
- CCc1ccc(SC)[nH+]n1: N, 949
- CCc1ccc([SH+]C)nn1: S, 818

**COP(=O)(CCCN)OC**

- COP(=O)(CCC[NH3+])OC: N, 993

**CCc1c[nH]c(C(=O)O)n1**

- CCc1c[nH]c(C(=O)O)[nH+]1: N, 932
- CCc1c[nH]c(C(O)=[OH+])n1: O, 844
- CCc1c[nH]c(C(=O)[OH2+])n1: O, 761

**COc1nc(S)no1**

- COc1[nH+]c(S)no1: N, 859
- COc1nc(S)[nH+]o1: N, 848
- COc1nc([SH2+])no1: S, 724
- C[OH+]c1nc(S)no1: O, 664

**COc1ncc(OCCl)cn1**

- COc1ncc(OCCl)c[nH+]1: N, 919
- C[OH+]c1ncc(OCCl)cn1: O, 783
- COc1ncc([OH+]CCl)cn1: O, 721